Computed conformers (isolated molecules, atoms numbered as in the SMILES, hydrogens last, ±0.4 kJ/mol):

C#CCc1occ(NC[C@]2(N)CCOC[C@H]2Cl)c1C(=O)CO:

| conformer | shape | relative energy (kJ/mol) |
| --- | --- | --- |
| 1 | C2-C3-C4-O5 -100°; C6-C7-N8-C9 19°; C7-N8-C9-C10 -106°; N8-C9-C10-N11 -178°; C9-C10-N11-H30 62°; C9 on C10 equatorial; N11 on C10 axial; Cl17 on C16 equatorial; hydrogen bond N8-H···O20 2.06 Å; hydrogen bond O22-H···O20 1.98 Å | 0.00 |
| 2 | C2-C3-C4-O5 -98°; C6-C7-N8-C9 29°; C7-N8-C9-C10 -106°; N8-C9-C10-N11 58°; C9-C10-N11-H30 178°; C9 on C10 axial; N11 on C10 equatorial; Cl17 on C16 axial; hydrogen bond N8-H···O20 2.05 Å; hydrogen bond O22-H···O20 1.97 Å | 9.28 |
| 3 | C2-C3-C4-O5 -100°; C6-C7-N8-C9 -17°; C7-N8-C9-C10 111°; N8-C9-C10-N11 177°; C9-C10-N11-H30 -68°; C9 on C10 axial; N11 on C10 equatorial; Cl17 on C16 axial; hydrogen bond N8-H···O20 2.05 Å; hydrogen bond O22-H···O20 1.98 Å | 25.30 |
| 4 | C2-C3-C4-O5 100°; C6-C7-N8-C9 18°; C7-N8-C9-C10 -132°; N8-C9-C10-N11 -62°; C9-C10-N11-H30 180°; hydrogen bond N8-H···O20 2.08 Å; hydrogen bond O22-H···O20 1.98 Å | 25.51 |
| 5 | C2-C3-C4-O5 -90°; C6-C7-N8-C9 8°; C7-N8-C9-C10 -175°; N8-C9-C10-N11 -58°; C9-C10-N11-H30 74°; C9 on C10 axial; N11 on C10 equatorial; Cl17 on C16 axial; hydrogen bond N8-H···O22 1.98 Å | 26.85 |

C#CCc1occ(NC[C@]2(N)CCOC[C@@H]2Cl)c1C(=O)CO:

| conformer | shape | relative energy (kJ/mol) |
| --- | --- | --- |
| 1 | C2-C3-C4-O5 98°; C6-C7-N8-C9 -21°; C7-N8-C9-C10 163°; N8-C9-C10-N11 -62°; C9-C10-N11-H30 43°; C9 on C10 equatorial; N11 on C10 axial; Cl17 on C16 axial; hydrogen bond N8-H···O20 2.11 Å; hydrogen bond O22-H···O20 1.98 Å | 0.00 |
| 2 | C2-C3-C4-O5 -100°; C6-C7-N8-C9 25°; C7-N8-C9-C10 -122°; N8-C9-C10-N11 -48°; C9-C10-N11-H30 47°; C9 on C10 equatorial; N11 on C10 axial; Cl17 on C16 axial; hydrogen bond N8-H···O20 2.03 Å; hydrogen bond O22-H···O20 1.97 Å | 2.42 |
| 3 | C2-C3-C4-O5 100°; C6-C7-N8-C9 26°; C7-N8-C9-C10 -106°; N8-C9-C10-N11 58°; C9-C10-N11-H30 -177°; C9 on C10 axial; N11 on C10 equatorial; Cl17 on C16 equatorial; hydrogen bond N8-H···O20 2.06 Å; hydrogen bond O22-H···O20 1.97 Å | 4.27 |
| 4 | C2-C3-C4-O5 -100°; C6-C7-N8-C9 -17°; C7-N8-C9-C10 178°; N8-C9-C10-N11 56°; C9-C10-N11-H30 -172°; C9 on C10 equatorial; N11 on C10 axial; Cl17 on C16 axial; hydrogen bond N8-H···O20 2.18 Å; hydrogen bond O22-H···O20 1.97 Å | 5.59 |
| 5 | C2-C3-C4-O5 -98°; C6-C7-N8-C9 19°; C7-N8-C9-C10 -109°; N8-C9-C10-N11 52°; C9-C10-N11-H30 60°; C9 on C10 equatorial; N11 on C10 axial; Cl17 on C16 axial; hydrogen bond N8-H···O20 2.06 Å; hydrogen bond O22-H···O20 1.98 Å | 6.23 |

C/N=C(/CF)S(C)(=O)=O:

| conformer | shape | relative energy (kJ/mol) |
| --- | --- | --- |
| 1 | N2-C3-C4-F5 116°; N2-C3-S6-C7 -91° | 0.00 |
| 2 | N2-C3-C4-F5 118°; N2-C3-S6-C7 -93° | 0.01 |
| 3 | N2-C3-C4-F5 -119°; N2-C3-S6-C7 165° | 3.32 |
| 4 | N2-C3-C4-F5 -110°; N2-C3-S6-C7 -64° | 10.41 |

Nc1ccc(-c2cccc(OC(F)(F)F)c2)cc1:

| conformer | shape | relative energy (kJ/mol) |
| --- | --- | --- |
| 1 | H19-N1-C2-C3 -157°; C4-C5-C6-C7 36°; C9-C10-O11-C12 -90°; C10-O11-C12-F13 -180° | 0.00 |
| 2 | H19-N1-C2-C3 -158°; C4-C5-C6-C7 -144°; C9-C10-O11-C12 -179°; C10-O11-C12-F13 -61° | 1.44 |
| 3 | H19-N1-C2-C3 27°; C4-C5-C6-C7 -37°; C9-C10-O11-C12 -172°; C10-O11-C12-F13 176° | 1.49 |
| 4 | H19-N1-C2-C3 27°; C4-C5-C6-C7 143°; C9-C10-O11-C12 1°; C10-O11-C12-F13 60° | 1.66 |
| 5 | H19-N1-C2-C3 -156°; C4-C5-C6-C7 143°; C9-C10-O11-C12 -39°; C10-O11-C12-F13 -167° | 2.43 |

C=C(/C=C\F)N(C)C:

| conformer | shape | relative energy (kJ/mol) |
| --- | --- | --- |
| 1 | C1-C2-C3-C4 -36°; C1-C2-N6-C7 132° | 0.00 |
| 2 | C1-C2-C3-C4 152°; C1-C2-N6-C7 -4° | 1.38 |

ONc1cc(NNCC[C@]23CCC[C@H]2CNCO3)cs1:

| conformer | shape | relative energy (kJ/mol) |
| --- | --- | --- |
| 1 | H21-O1-N2-C3 -125°; O1-N2-C3-C4 -143°; C4-C5-N6-N7 42°; C5-N6-N7-C8 -154°; N6-N7-C8-C9 75°; C9 on C10 axial; C11 on C10 equatorial; C13 on C14 axial | 0.00 |
| 2 | H21-O1-N2-C3 -117°; O1-N2-C3-C4 16°; C4-C5-N6-N7 -41°; C5-N6-N7-C8 -77°; N6-N7-C8-C9 -58°; C9 on C10 axial; C11 on C10 equatorial; C13 on C14 axial | 2.97 |
| 3 | H21-O1-N2-C3 -119°; O1-N2-C3-C4 21°; C4-C5-N6-N7 38°; C5-N6-N7-C8 -169°; N6-N7-C8-C9 72°; C9 on C10 axial; C11 on C10 equatorial; C13 on C14 axial | 3.44 |
| 4 | H21-O1-N2-C3 -118°; O1-N2-C3-C4 2°; C4-C5-N6-N7 -45°; C5-N6-N7-C8 -98°; N6-N7-C8-C9 76° | 5.57 |
| 5 | H21-O1-N2-C3 -120°; O1-N2-C3-C4 15°; C4-C5-N6-N7 159°; C5-N6-N7-C8 -52°; N6-N7-C8-C9 -70°; C9 on C10 equatorial; C11 on C10 axial; C13 on C14 equatorial | 10.18 |